## Reaction thermochemistry (computed, isolated molecules, 298.15 K, ±0.9 kcal/mol)

reaction: type, reaction enthalpy (kcal/mol)
- CC(CC(=O)OCCl)OC(=O)Cc1ccco1 + Cl = COC(=O)CC(C)OC(=O)Cc1ccco1 + ClCl: reverse of the chlorination of a saturated carbon, 28.4
- COC(=O)CC(C)O + O=C(O)Cc1ccco1 = COC(=O)CC(C)OC(=O)Cc1ccco1 + O: reverse of the hydrolysis of the C(=O)-O bond, -2.6
- COC(=O)CC(C)(Cl)OC(=O)Cc1ccco1 + Cl = COC(=O)CC(C)OC(=O)Cc1ccco1 + ClCl: reverse of the chlorination of a saturated carbon, 26.5
- COC(=O)CC(C)OC(=O)Cc1ccc(Cl)o1 + Cl = COC(=O)CC(C)OC(=O)Cc1ccco1 + ClCl: reverse of the chlorination of the aromatic ring, 25.6
- COC(=O)CC(C)OC(=O)Cc1cc([N+](=O)[O-])co1 + O = COC(=O)CC(C)OC(=O)Cc1ccco1 + O[N+](=O)[O-]: reverse of the nitration of the aromatic ring with nitric acid, 27.8
- COC(=O)CC(C)OC(=O)Cc1cc(Cl)co1 + Cl = COC(=O)CC(C)OC(=O)Cc1ccco1 + ClCl: reverse of the chlorination of the aromatic ring, 25.7
- CC + COC(=O)CCOC(=O)Cc1ccco1 = COC(=O)CC(C)OC(=O)Cc1ccco1 + C: reverse of the exchange of groups with methane, -7.3
- COC(=O)CC(C)OC(=O)Cc1ccc([N+](=O)[O-])o1 + O = COC(=O)CC(C)OC(=O)Cc1ccco1 + O[N+](=O)[O-]: reverse of the nitration of the aromatic ring with nitric acid, 26.3